**Bond lengths and angles of C=C(/C=C\COC)C(N)=O, calculated (isolated molecules, atoms numbered as in the SMILES, hydrogens last)**

| bond | length (Å) |
| --- | --- |
| C1=C2 | 1.337 |
| C2-C3 | 1.479 |
| C3=C4 | 1.338 |
| C4-C5 | 1.492 |
| C5-O6 | 1.418 |
| O6-C7 | 1.412 |
| C2-C8 | 1.510 |
| C8-N9 | 1.357 |
| C8=O10 | 1.218 |
| C1-H11 | 1.080 |
| C1-H12 | 1.081 |
| C3-H13 | 1.084 |
| C4-H14 | 1.083 |
| C5-H15 | 1.097 |
| C5-H16 | 1.095 |
| C7-H17 | 1.094 |
| C7-H18 | 1.094 |
| C7-H19 | 1.086 |
| N9-H20 | 1.004 |
| N9-H21 | 1.005 |

| angle | value (degrees) |
| --- | --- |
| C1-C2-C3 | 120.8 |
| C1-C2-C8 | 116.5 |
| C3-C2-C8 | 122.6 |
| C2-C3-C4 | 126.9 |
| C3-C4-C5 | 125.5 |
| C4-C5-O6 | 107.9 |
| C5-O6-C7 | 111.2 |
| C2-C8-N9 | 116.1 |
| C2-C8-O10 | 121.6 |
| N9-C8-O10 | 122.2 |